Calculated geometry (gas phase, Å, at the energy minimum)

**C[C@@H](CCl)N=[N+]=[N-], C3H6ClN3**

13
C[C@@H](CCl)N=[N+]=[N-]
Cl 0.9760 2.1740 -1.0603
H -0.5689 -2.1371 0.6146
C -0.2509 0.8842 -0.9865
N 2.2619 1.0880 2.1952
H -1.1812 1.3433 -0.6633
C 0.1552 -0.2160 -0.0242
N 1.3013 0.7077 1.7289
C -0.8677 -1.3370 -0.0578
H -0.3624 0.4897 -1.9930
H -0.9596 -1.7404 -1.0649
N 0.1958 0.3023 1.3572
H 1.1403 -0.5926 -0.3094
H -1.8400 -0.9662 0.2635

Rotational constants (GHz): 2.258, 2.113, 1.150

**OCCC(O)(O)Cc1ccncc1, C9H13NO3**

26
OCCC(O)(O)Cc1ccncc1
H 1.1300 1.0201 -0.4970
H 1.4362 -0.8498 1.6587
C 0.9412 -2.1573 -0.3468
H 3.6648 -2.2161 1.3675
O 0.6012 -0.4653 1.3598
H 0.7139 -2.3560 -1.3948
O 2.7136 -2.2153 1.2537
H 2.9951 -1.6956 -0.7373
H -1.7406 3.8653 -1.7995
C -0.9645 -0.5151 -0.3970
C 2.4198 -2.3987 -0.1361
C -1.8242 1.3698 1.0545
H -2.5216 3.0785 2.1497
H -1.8532 0.7059 1.9061
C -1.3724 1.8251 -1.2335
H -1.5740 -1.1922 0.2010
C -1.4041 0.9041 -0.1894
C 0.5025 -0.7353 -0.0119
H -1.0581 1.5229 -2.2236
H 0.3596 -2.8470 0.2656
H -1.0773 -0.7827 -1.4473
N -2.1621 3.5912 0.1924
C -2.1896 2.7022 1.1907
O 1.3494 0.1188 -0.7533
H 2.6706 -3.4178 -0.4365
C -1.7559 3.1404 -0.9957

Rotational constants (GHz): 2.193, 0.398, 0.377

**CC(=O)[C@@H]1C(=O)NC(=O)[C@H]1Cc1ccccc1, C13H13NO3**

30
CC(=O)[C@@H]1C(=O)NC(=O)[C@H]1Cc1ccccc1
C -0.2680 -0.8536 -3.5427
C 0.1186 0.4467 -1.3588
C 1.6866 0.1375 0.6924
C 0.5943 -0.5080 1.5022
H -1.6114 0.1756 3.9929
H 0.2265 1.2204 2.7206
O -1.8497 1.5674 -2.3230
C 0.2063 -1.8236 1.2463
C 1.1631 1.0471 -0.4237
C -0.9202 1.5509 -1.5568
H -0.4216 -0.3762 -0.8800
H -2.2924 -2.1547 3.5113
H 0.7292 -2.3930 0.4872
C -1.4905 -1.6966 2.9503
H 2.3123 -0.6318 0.2391
H 0.2020 -1.0906 -4.4915
C -0.0733 0.2038 2.5017
H 2.0126 1.3691 -1.0322
H -0.5335 -1.7740 -3.0199
C 0.5199 2.3158 0.1033
H -1.1882 -0.2891 -3.6887
C -0.8282 -2.4168 1.9630
C -1.1081 -0.3863 3.2189
O 0.9076 3.0249 0.9959
H -1.1109 -3.4391 1.7546
H 2.3252 0.7433 1.3357
N -0.6149 2.5508 -0.6574
O 1.8200 0.1682 -3.0034
H -1.1881 3.3722 -0.5483
C 0.6748 -0.0604 -2.6890

Rotational constants (GHz): 0.672, 0.367, 0.315